Conformers, computed (gas phase, atoms numbered as in the SMILES, hydrogens last, from a machine-learned potential, ±0.1 kcal/mol)

**OC[C@@H]1CC[C@@H](Cc2cncc(F)c2Cl)C1**

| conformer | shape | relative energy (kcal/mol) |
| --- | --- | --- |
| 1 | H17-O1-C2-C3 178°; O1-C2-C3-C4 62°; C5-C6-C7-C8 -179°; C6-C7-C8-C9 -99° | 0.00 |
| 2 | H17-O1-C2-C3 179°; O1-C2-C3-C4 -60°; C5-C6-C7-C8 -65°; C6-C7-C8-C9 97° | 0.40 |
| 3 | H17-O1-C2-C3 -180°; O1-C2-C3-C4 -61°; C5-C6-C7-C8 -176°; C6-C7-C8-C9 -99° | 0.42 |
| 4 | H17-O1-C2-C3 -71°; O1-C2-C3-C4 67°; C5-C6-C7-C8 -65°; C6-C7-C8-C9 98° | 0.49 |
| 5 | H17-O1-C2-C3 180°; O1-C2-C3-C4 63°; C5-C6-C7-C8 -65°; C6-C7-C8-C9 -80° | 0.53 |

**O=C(O)c1cccc(CCc2cnsc2)c1Cl**

| conformer | shape | relative energy (kcal/mol) |
| --- | --- | --- |
| 1 | O1-C2-O3-H18 1°; O1-C2-C4-C5 -147°; C7-C8-C9-C10 97°; C8-C9-C10-C11 -61°; C9-C10-C11-C12 88° | 0.00 |
| 2 | O1-C2-O3-H18 -1°; O1-C2-C4-C5 147°; C7-C8-C9-C10 96°; C8-C9-C10-C11 -61°; C9-C10-C11-C12 89° | 0.02 |
| 3 | O1-C2-O3-H18 3°; O1-C2-C4-C5 38°; C7-C8-C9-C10 98°; C8-C9-C10-C11 -61°; C9-C10-C11-C12 -80° | 0.17 |
| 4 | O1-C2-O3-H18 -1°; O1-C2-C4-C5 146°; C7-C8-C9-C10 -99°; C8-C9-C10-C11 -179°; C9-C10-C11-C12 -85° | 0.89 |
| 5 | O1-C2-O3-H18 2°; O1-C2-C4-C5 38°; C7-C8-C9-C10 101°; C8-C9-C10-C11 179°; C9-C10-C11-C12 90° | 1.30 |